# Conformers (calculated, isolated molecules, atoms numbered as in the SMILES, hydrogens last, machine-learned potential, ±0.004 eV)

## O=S(=O)(NC1COC1)[C@H]1CSNC[C@@H]2CC[C@@H]21

| conformer | shape | ΔE (eV) |
| --- | --- | --- |
| 1 | O1-S2-N4-C5 -20°; S2-N4-C5-C6 177°; O1-S2-C9-C10 179° | 0.000 |
| 2 | O1-S2-N4-C5 131°; S2-N4-C5-C6 -79°; O1-S2-C9-C10 174° | 0.026 |
| 3 | O1-S2-N4-C5 -6°; S2-N4-C5-C6 76°; O1-S2-C9-C10 53° | 0.034 |
| 4 | O1-S2-N4-C5 104°; S2-N4-C5-C6 172°; O1-S2-C9-C10 178° | 0.087 |
| 5 | O1-S2-N4-C5 112°; S2-N4-C5-C6 169°; O1-S2-C9-C10 53° | 0.090 |

## O=S(=O)(N[C@H]1CO[C@H]2CCN[C@H]2C1)[C@H]1CC[C@H](CO)C1

| conformer | shape | ΔE (eV) |
| --- | --- | --- |
| 1 | O1-S2-N4-C5 -148°; S2-N4-C5-C6 75°; O1-S2-C14-C15 -49°; C16-C17-C18-O19 59°; C17-C18-O19-H42 -180°; hydrogen bond N4-H···N11 2.26 Å | 0.000 |
| 2 | O1-S2-N4-C5 144°; S2-N4-C5-C6 154°; O1-S2-C14-C15 175°; C16-C17-C18-O19 -61°; C17-C18-O19-H42 -177° | 0.066 |
| 3 | O1-S2-N4-C5 -151°; S2-N4-C5-C6 76°; O1-S2-C14-C15 -48°; C16-C17-C18-O19 -61°; C17-C18-O19-H42 -176° | 0.084 |
| 4 | O1-S2-N4-C5 -149°; S2-N4-C5-C6 75°; O1-S2-C14-C15 -52°; C16-C17-C18-O19 62°; C17-C18-O19-H42 65° | 0.087 |
| 5 | O1-S2-N4-C5 -128°; S2-N4-C5-C6 71°; O1-S2-C14-C15 64°; C16-C17-C18-O19 65°; C17-C18-O19-H42 -62° | 0.107 |

## O=S(=O)(N[C@H]1CO[C@H]2CCN[C@H]2C1)[C@H]1CC[C@@H](CO)C1

| conformer | shape | ΔE (eV) |
| --- | --- | --- |
| 1 | O1-S2-N4-C5 -5°; S2-N4-C5-C6 154°; O1-S2-C14-C15 -172°; C16-C17-C18-O19 -65°; C17-C18-O19-H42 62°; N4 on C5 axial; C9 on C8 equatorial; N11 on C12 axial; hydrogen bond N4-H···N11 2.08 Å | 0.000 |
| 2 | O1-S2-N4-C5 -140°; S2-N4-C5-C6 165°; O1-S2-C14-C15 -47°; C16-C17-C18-O19 -65°; C17-C18-O19-H42 65°; N4 on C5 axial; C9 on C8 equatorial; N11 on C12 axial | 0.069 |
| 3 | O1-S2-N4-C5 -149°; S2-N4-C5-C6 78°; O1-S2-C14-C15 -48°; C16-C17-C18-O19 53°; C17-C18-O19-H42 63°; N4 on C5 axial; C9 on C8 equatorial; N11 on C12 axial; hydrogen bond N4-H···N11 2.19 Å | 0.081 |
| 4 | O1-S2-N4-C5 -3°; S2-N4-C5-C6 75°; O1-S2-C14-C15 -46°; C16-C17-C18-O19 -70°; C17-C18-O19-H42 64°; N4 on C5 axial; C9 on C8 equatorial; N11 on C12 axial | 0.157 |
| 5 | O1-S2-N4-C5 30°; S2-N4-C5-C6 145°; O1-S2-C14-C15 -52°; C16-C17-C18-O19 54°; C17-C18-O19-H42 173°; N4 on C5 axial; C9 on C8 equatorial; N11 on C12 axial | 0.218 |

## O=S(=O)(N[C@H]1CO[C@H]2CCN[C@@H]2C1)[C@@H]1CC[C@@H](CO)C1

| conformer | shape | ΔE (eV) |
| --- | --- | --- |
| 1 | O1-S2-N4-C5 -169°; S2-N4-C5-C6 153°; O1-S2-C14-C15 61°; C16-C17-C18-O19 175°; C17-C18-O19-H42 68°; N4 on C5 axial; C9 on C8 equatorial; N11 on C12 equatorial | 0.000 |
| 2 | O1-S2-N4-C5 -138°; S2-N4-C5-C6 92°; O1-S2-C14-C15 -172°; C16-C17-C18-O19 57°; C17-C18-O19-H42 175°; N4 on C5 axial; C9 on C8 equatorial; N11 on C12 equatorial | 0.034 |
| 3 | O1-S2-N4-C5 -137°; S2-N4-C5-C6 98°; O1-S2-C14-C15 -171°; C16-C17-C18-O19 176°; C17-C18-O19-H42 60°; N4 on C5 axial; C9 on C8 equatorial; N11 on C12 equatorial | 0.049 |
| 4 | O1-S2-N4-C5 16°; S2-N4-C5-C6 61°; O1-S2-C14-C15 -176°; C16-C17-C18-O19 63°; C17-C18-O19-H42 179°; N4 on C5 axial; C9 on C8 equatorial; N11 on C12 equatorial | 0.067 |
| 5 | O1-S2-N4-C5 136°; S2-N4-C5-C6 161°; O1-S2-C14-C15 -66°; C16-C17-C18-O19 -62°; C17-C18-O19-H42 63°; N4 on C5 axial; C9 on C8 equatorial; N11 on C12 equatorial | 0.071 |

## O=S(=O)(N[C@H]1CO[C@H]2SCC[C@@H]2C1)c1nc2c(s1)CCS2

| conformer | shape | ΔE (eV) |
| --- | --- | --- |
| 1 | O1-S2-N4-C5 -36°; S2-N4-C5-C6 169°; O1-S2-C14-N15 162°; N4 on C5 axial; S9 on C8 equatorial; C11 on C12 equatorial | 0.000 |
| 2 | O1-S2-N4-C5 -171°; S2-N4-C5-C6 168°; O1-S2-C14-N15 -65°; N4 on C5 axial; S9 on C8 equatorial; C11 on C12 equatorial | 0.006 |
| 3 | O1-S2-N4-C5 -25°; S2-N4-C5-C6 174°; O1-S2-C14-N15 41°; N4 on C5 axial; S9 on C8 equatorial; C11 on C12 equatorial | 0.041 |
| 4 | O1-S2-N4-C5 179°; S2-N4-C5-C6 115°; O1-S2-C14-N15 175°; N4 on C5 axial; S9 on C8 equatorial; C11 on C12 equatorial | 0.053 |
| 5 | O1-S2-N4-C5 170°; S2-N4-C5-C6 22°; O1-S2-C14-N15 62°; N4 on C5 axial; S9 on C8 equatorial; C11 on C12 equatorial | 0.060 |

## O=S(=O)(N[C@H]1CO[C@@H]2SCC[C@H]2C1)c1nc2c(s1)CCS2

| conformer | shape | ΔE (eV) |
| --- | --- | --- |
| 1 | O1-S2-N4-C5 -51°; S2-N4-C5-C6 98°; O1-S2-C14-N15 159°; N4 on C5 equatorial; S9 on C8 equatorial; C11 on C12 equatorial | 0.000 |
| 2 | O1-S2-N4-C5 45°; S2-N4-C5-C6 92°; O1-S2-C14-N15 -175°; N4 on C5 equatorial; S9 on C8 equatorial; C11 on C12 equatorial | 0.015 |
| 3 | O1-S2-N4-C5 40°; S2-N4-C5-C6 81°; O1-S2-C14-N15 -165°; N4 on C5 equatorial; S9 on C8 equatorial; C11 on C12 equatorial | 0.020 |
| 4 | O1-S2-N4-C5 -178°; S2-N4-C5-C6 123°; O1-S2-C14-N15 -174°; N4 on C5 equatorial; S9 on C8 equatorial; C11 on C12 equatorial | 0.026 |
| 5 | O1-S2-N4-C5 -177°; S2-N4-C5-C6 126°; O1-S2-C14-N15 67°; N4 on C5 equatorial; S9 on C8 equatorial; C11 on C12 equatorial | 0.027 |